## Computed conformers (gas phase, atoms numbered as in the SMILES, hydrogens last, ±0.1 kcal/mol)

### C=CCC(O)(O)c1ccc(N)cc1

conformer,shape,energy above the lowest (kcal/mol)
1,C1-C2-C3-C4 -107°; C2-C3-C4-O5 -61°; C3-C4-O5-H19 -180°; C3-C4-O6-H20 -45°; C3-C4-C7-C8 -101°,0.00
2,C1-C2-C3-C4 -123°; C2-C3-C4-O5 58°; C3-C4-O5-H19 50°; C3-C4-O6-H20 176°; C3-C4-C7-C8 104°,1.62
3,C1-C2-C3-C4 -120°; C2-C3-C4-O5 -178°; C3-C4-O5-H19 56°; C3-C4-O6-H20 178°; C3-C4-C7-C8 -87°,1.73
4,C1-C2-C3-C4 -113°; C2-C3-C4-O5 65°; C3-C4-O5-H19 -178°; C3-C4-O6-H20 -56°; C3-C4-C7-C8 88°,2.25

### CN(C)CNS(=O)(=O)c1ccccc1

conformer,shape,energy above the lowest (kcal/mol)
1,C1-N2-C4-N5 -63°; N2-C4-N5-S6 -121°; C4-N5-S6-O7 47°; N5-S6-C9-C10 95°,0.00
2,C1-N2-C4-N5 -63°; N2-C4-N5-S6 -122°; C4-N5-S6-O7 44°; N5-S6-C9-C10 -86°,0.00
3,C1-N2-C4-N5 -64°; N2-C4-N5-S6 123°; C4-N5-S6-O7 19°; N5-S6-C9-C10 -73°,0.38
4,C1-N2-C4-N5 166°; N2-C4-N5-S6 166°; C4-N5-S6-O7 175°; N5-S6-C9-C10 88°,0.52
5,C1-N2-C4-N5 70°; N2-C4-N5-S6 -165°; C4-N5-S6-O7 -163°; N5-S6-C9-C10 -109°,1.16

### C=C[C@H](OC/C=C/S)c1ccc(N)cc1

conformer,shape,energy above the lowest (kcal/mol)
1,C1-C2-C3-O4 3°; C2-C3-O4-C5 177°; C3-O4-C5-C6 -63°; O4-C5-C6-C7 121°; C6-C7-S8-H24 0°,0.00
2,C1-C2-C3-O4 2°; C2-C3-O4-C5 173°; C3-O4-C5-C6 -174°; O4-C5-C6-C7 -119°; C6-C7-S8-H24 0°,1.16
3,C1-C2-C3-O4 -1°; C2-C3-O4-C5 165°; C3-O4-C5-C6 -81°; O4-C5-C6-C7 -10°; C6-C7-S8-H24 -169°,1.27
4,C1-C2-C3-O4 0°; C2-C3-O4-C5 170°; C3-O4-C5-C6 178°; O4-C5-C6-C7 -1°; C6-C7-S8-H24 147°,1.31
5,C1-C2-C3-O4 2°; C2-C3-O4-C5 172°; C3-O4-C5-C6 -173°; O4-C5-C6-C7 -123°; C6-C7-S8-H24 -158°,1.35

### C=C[C@H](OC/C=C\S)c1ccc(N)cc1

conformer,shape,energy above the lowest (kcal/mol)
1,C1-C2-C3-O4 5°; C2-C3-O4-C5 180°; C3-O4-C5-C6 -58°; O4-C5-C6-C7 -47°; C6-C7-S8-H24 10°,0.00
2,C1-C2-C3-O4 135°; C2-C3-O4-C5 172°; C3-O4-C5-C6 -59°; O4-C5-C6-C7 -53°; C6-C7-S8-H24 11°,0.31
3,C1-C2-C3-O4 1°; C2-C3-O4-C5 164°; C3-O4-C5-C6 174°; O4-C5-C6-C7 -76°; C6-C7-S8-H24 16°,0.43
4,C1-C2-C3-O4 1°; C2-C3-O4-C5 171°; C3-O4-C5-C6 -70°; O4-C5-C6-C7 121°; C6-C7-S8-H24 -10°,0.50
5,C1-C2-C3-O4 -120°; C2-C3-O4-C5 64°; C3-O4-C5-C6 59°; O4-C5-C6-C7 49°; C6-C7-S8-H24 -12°,0.93

### CCO[C@H]1CC[C@]2(C(=O)Oc3nc(S)n[nH]3)SC[C@H](S)C[C@@H]2C1

conformer,shape,energy above the lowest (kcal/mol)
1,C1-C2-O3-C4 -177°; C2-O3-C4-C5 163°; C6-C7-C8-O9 -15°; C7-C8-O10-C11 175°; C8-O10-C11-N12 -180°; hydrogen bond N16-H···O9 2.08 Å,0.00
2,C1-C2-O3-C4 175°; C2-O3-C4-C5 74°; C6-C7-C8-O9 -15°; C7-C8-O10-C11 174°; C8-O10-C11-N12 -180°; hydrogen bond N16-H···O9 2.09 Å,0.36
3,C1-C2-O3-C4 85°; C2-O3-C4-C5 84°; C6-C7-C8-O9 139°; C7-C8-O10-C11 -178°; C8-O10-C11-N12 -177°; O3 on C4 equatorial; C8 on C7 axial; S17 on C7 equatorial; C21 on C22 axial; C6 on C7 axial; C8 on C7 equatorial; S20 on C19 equatorial; C23 on C22 equatorial; hydrogen bond N16-H···O9 2.09 Å,0.40
4,C1-C2-O3-C4 84°; C2-O3-C4-C5 84°; C6-C7-C8-O9 -15°; C7-C8-O10-C11 176°; C8-O10-C11-N12 180°; hydrogen bond N16-H···O9 2.09 Å,0.75
5,C1-C2-O3-C4 173°; C2-O3-C4-C5 72°; C6-C7-C8-O9 -14°; C7-C8-O10-C11 175°; C8-O10-C11-N12 -179°; hydrogen bond N16-H···O9 2.09 Å,0.97

### CCO[C@H]1CC[C@@]2(C(=O)Oc3nc(S)n[nH]3)SC[C@H](S)C[C@H]2C1

conformer,shape,energy above the lowest (kcal/mol)
1,C1-C2-O3-C4 -179°; C2-O3-C4-C5 163°; C6-C7-C8-O9 14°; C7-C8-O10-C11 -174°; C8-O10-C11-N12 180°; hydrogen bond N16-H···O9 2.08 Å,0.00
2,C1-C2-O3-C4 -178°; C2-O3-C4-C5 164°; C6-C7-C8-O9 14°; C7-C8-O10-C11 -172°; C8-O10-C11-N12 177°; hydrogen bond N16-H···O9 2.09 Å,0.20
3,C1-C2-O3-C4 -179°; C2-O3-C4-C5 164°; C6-C7-C8-O9 -149°; C7-C8-O10-C11 174°; C8-O10-C11-N12 -179°; hydrogen bond N16-H···O9 2.08 Å,0.30
4,C1-C2-O3-C4 -84°; C2-O3-C4-C5 157°; C6-C7-C8-O9 -150°; C7-C8-O10-C11 175°; C8-O10-C11-N12 177°; hydrogen bond N16-H···O9 2.08 Å,1.32
5,C1-C2-O3-C4 -83°; C2-O3-C4-C5 159°; C6-C7-C8-O9 15°; C7-C8-O10-C11 -174°; C8-O10-C11-N12 -178°; hydrogen bond N16-H···O9 2.08 Å,1.68